Bond strengths, calculated (isolated molecules, 298.15 K, ±0.6 kcal/mol):

**CC(=O)NCCC(C=O)Cc1ccccc1**

bond: radicals formed | bond dissociation enthalpy (kcal/mol)
C-H: CC(=O)NCCC(C=O)Cc1cc[c]cc1 + [H] | 112.9
C-H: CC(=O)NCCC(C=O)Cc1c[c]ccc1 + [H] | 112.6
C-H: CC(=O)NCCC(C=O)Cc1[c]cccc1 + [H] | 112.4
N-H: CC(=O)[N]CCC(C=O)Cc1ccccc1 + [H] | 107.7
C-C: [CH2]C(C=O)CCNC(C)=O + [c]1ccccc1 | 103.2
C-H: CC(=O)NC[CH]C(C=O)Cc1ccccc1 + [H] | 100.8
C-H: [CH2]C(=O)NCCC(C=O)Cc1ccccc1 + [H] | 98.5
C-N: C[C]=O + [NH]CCC(C=O)Cc1ccccc1 | 97.5
C-N: CC([NH])=O + [CH2]CC(C=O)Cc1ccccc1 | 97.1
C-H: CC(=O)N[CH]CC(C=O)Cc1ccccc1 + [H] | 95.6
C-H: CC(=O)NCCC([C]=O)Cc1ccccc1 + [H] | 90.2
C-H: CC(=O)NCCC([CH]c1ccccc1)C=O + [H] | 88.7
C-C: [CH3] + O=[C]NCCC(C=O)Cc1ccccc1 | 88.6
C-C: [CH2]NC(C)=O + [CH2]C(C=O)Cc1ccccc1 | 85.4
C-H: CC(=O)NCC[C](C=O)Cc1ccccc1 + [H] | 85.1
C-C: CC(=O)NCC[CH]Cc1ccccc1 + [CH]=O | 82.2
C-C: [CH2]CNC(C)=O + O=C[CH]Cc1ccccc1 | 81.7
C-C: CC(=O)NCC[CH]C=O + [CH2]c1ccccc1 | 67.0

**CC(=O)CN=CC=CC=O**

C-H: CC(=O)CN=CC=[C]C=O + [H] | 111.0
C-H: CC(=O)CN=C[C]=CC=O + [H] | 106.6
C-C: [CH]=NCC(C)=O + [CH]=CC=O | 105.9
C-H: CC(=O)CN=[C]C=CC=O + [H] | 99.5
C-H: [CH2]C(=O)CN=CC=CC=O + [H] | 97.8
C-C: [CH]=CC=NCC(C)=O + [CH]=O | 97.2
C-H: CC(=O)CN=CC=C[C]=O + [H] | 90.9
C-C: [CH3] + O=[C]CN=CC=CC=O | 85.7
C-H: CC(=O)[CH]N=CC=CC=O + [H] | 75.8
C-N: [CH2]C(C)=O + [N]=CC=CC=O | 70.9
C-C: C[C]=O + [CH2]N=CC=CC=O | 62.8

**CN(C)c1ccnc(-c2ccccc2)n1**

C-C: CN(C)c1ccn[c]n1 + [c]1ccccc1 | 116.5
C-H: CN(C)c1ccnc(-c2[c]cccc2)n1 + [H] | 113.4
C-H: CN(C)c1[c]cnc(-c2ccccc2)n1 + [H] | 112.9
C-H: CN(C)c1ccnc(-c2cc[c]cc2)n1 + [H] | 112.7
C-H: CN(C)c1ccnc(-c2c[c]ccc2)n1 + [H] | 112.5
C-H: CN(C)c1c[c]nc(-c2ccccc2)n1 + [H] | 106.5
C-N: C[N]C + [c]1ccnc(-c2ccccc2)n1 | 98.5
C-H: [CH2]N(C)c1ccnc(-c2ccccc2)n1 + [H] | 91.0
C-N: [CH3] + C[N]c1ccnc(-c2ccccc2)n1 | 78.9

**C#CN**

C-N: [C]#C + [NH2] | 120.8
C-H: [C]#CN + [H] | 118.4
N-H: C#C[NH] + [H] | 86.7